Proton affinities (calculated, isolated molecules, 298.15 K, ±0.5 kcal/mol)

**CC(C)(CBr)S(C)(=O)=O**

{"ion_formed": "CC(C)(CBr)S(C)(=O)=[OH+]", "atom": "O", "proton_affinity_kcal_per_mol": 198.7}

**CC(C)(CC#N)C(=O)O**

{"ion_formed": "CC(C)(CC#[NH+])C(=O)O", "atom": "N", "proton_affinity_kcal_per_mol": 195.1}
{"ion_formed": "CC(C)(CC#N)C(O)=[OH+]", "atom": "O", "proton_affinity_kcal_per_mol": 191.0}
{"ion_formed": "CC(C)(CC#N)C(=O)[OH2+]", "atom": "O", "proton_affinity_kcal_per_mol": 175.2}

**CC(C)(CC#N)C(F)(F)F**

{"ion_formed": "CC(C)(CC#[NH+])C(F)(F)F", "atom": "N", "proton_affinity_kcal_per_mol": 187.5}